Conformers of CO/C(Cc1cccs1)=N\CCl, computed (gas phase, atoms numbered as in the SMILES, hydrogens last, ±0.4 kJ/mol)

conformer	shape	ΔE (kJ/mol)
1	C1-O2-C3-C4 -6°; O2-C3-C4-C5 -75°; C3-C4-C5-C6 -28°; C3-N10-C11-Cl12 79°	0.00
2	C1-O2-C3-C4 -11°; O2-C3-C4-C5 -71°; C3-C4-C5-C6 -34°; C3-N10-C11-Cl12 -76°	2.62
3	C1-O2-C3-C4 -10°; O2-C3-C4-C5 -73°; C3-C4-C5-C6 136°; C3-N10-C11-Cl12 -77°	3.20
4	C1-O2-C3-C4 5°; O2-C3-C4-C5 -74°; C3-C4-C5-C6 137°; C3-N10-C11-Cl12 77°	3.62
5	C1-O2-C3-C4 -5°; O2-C3-C4-C5 -75°; C3-C4-C5-C6 -36°; C3-N10-C11-Cl12 174°	4.54